Vibrations, calculated (gas phase, harmonic)

O=C(O)C[SiH2]OCc1ccccc1, C9H12O3Si

Frequencies (harmonic, cm-1): 36, 49, 58, 86, 91, 112, 148, 196, 272, 310, 355, 410, 419, 484, 531, 552, 597, 599, 627, 665, 711, 741, 751, 774, 803, 829, 833, 862, 901, 934, 943, 975, 990, 1002, 1009, 1019, 1048, 1093, 1107, 1121, 1173, 1189, 1199, 1232, 1242, 1280, 1337, 1361, 1370, 1406, 1443, 1489, 1515, 1533, 1633, 1654, 1807, 2247, 2257, 3034, 3058, 3096, 3140, 3174, 3183, 3190, 3200, 3209, 3742
Zero-point energy: 511 kJ/mol
Entropy at 298.15 K (vibrations below 60 cm^-1 counted as 60): 479.3 J/(mol K)
Rotational constants (GHz): 1.021, 0.631, 0.496

O=C(O)[SiH2]OCC(F)(F)F, C3H5F3O3Si

Frequencies (harmonic, cm-1): 24, 41, 51, 112, 140, 197, 236, 340, 366, 371, 409, 460, 538, 547, 626, 666, 697, 722, 759, 794, 850, 891, 980, 993, 1146, 1197, 1211, 1219, 1323, 1328, 1339, 1451, 1507, 1754, 2291, 2304, 3081, 3143, 3716
Zero-point energy: 238 kJ/mol
Entropy at 298.15 K (vibrations below 60 cm^-1 counted as 60): 434.6 J/(mol K)
Rotational constants (GHz): 2.092, 0.672, 0.613

O=C(O)[SiH2]OCCc1ccccc1, C9H12O3Si

Frequencies (harmonic, cm-1): 24, 25, 40, 60, 73, 117, 140, 195, 284, 306, 323, 352, 379, 412, 458, 508, 588, 627, 629, 694, 712, 716, 760, 772, 788, 810, 861, 864, 905, 933, 963, 990, 1006, 1018, 1044, 1050, 1074, 1110, 1130, 1140, 1173, 1199, 1231, 1243, 1318, 1321, 1330, 1339, 1364, 1424, 1488, 1497, 1520, 1534, 1632, 1655, 1752, 2254, 2308, 3023, 3060, 3080, 3119, 3168, 3169, 3185, 3194, 3206, 3714
Zero-point energy: 511 kJ/mol
Entropy at 298.15 K (vibrations below 60 cm^-1 counted as 60): 491.4 J/(mol K)
Rotational constants (GHz): 1.585, 0.310, 0.269

O=C(O)[SiH2]OCOc1ccccc1, C8H10O4Si

Frequencies (harmonic, cm-1): 21, 40, 46, 56, 108, 138, 190, 239, 296, 330, 373, 398, 421, 457, 514, 540, 605, 622, 640, 695, 704, 734, 767, 768, 780, 799, 839, 886, 910, 970, 981, 999, 1016, 1045, 1080, 1103, 1126, 1142, 1171, 1181, 1196, 1260, 1310, 1320, 1341, 1360, 1453, 1493, 1532, 1539, 1640, 1652, 1757, 2285, 2302, 3071, 3151, 3186, 3193, 3205, 3212, 3218, 3715
Zero-point energy: 449 kJ/mol
Entropy at 298.15 K (vibrations below 60 cm^-1 counted as 60): 475.6 J/(mol K)
Rotational constants (GHz): 1.535, 0.365, 0.349